Geometry of CC(C)c1conc1OC(=O)[C@@H]1CCCC[C@@H]1NN, C13H21N3O3, computed (gas phase, Å, at the energy minimum)

Rotational constants (GHz): 0.614, 0.258, 0.206

40
CC(C)c1conc1OC(=O)[C@@H]1CCCC[C@@H]1NN
C -1.898 -0.326 -3.600
H 2.411 0.859 2.460
H 1.680 0.147 -3.871
C -0.120 0.228 0.227
C 0.390 -1.265 -2.855
H 1.172 -2.878 -4.053
O -2.769 0.620 -3.202
H 0.895 1.912 0.951
H -1.373 0.149 4.087
H -1.754 3.733 2.105
H 0.095 1.893 3.172
H 0.317 -1.662 4.325
O -0.445 -0.926 0.187
H 1.752 0.269 -2.115
H -2.356 1.688 2.628
H 0.423 -1.841 -1.928
H 2.543 -1.078 -2.936
H -1.240 -0.783 2.597
N -1.429 3.045 1.438
C 0.605 0.938 1.339
N -2.270 1.232 -2.063
C 0.296 -2.233 -4.027
C -0.390 1.180 2.488
C 0.566 -0.756 3.773
H 0.252 -1.691 -4.974
N -1.621 1.719 1.932
H -0.588 -2.866 -3.951
C 1.511 -1.081 2.622
C -0.819 -0.385 -2.782
C 1.843 0.176 1.824
H 1.044 -1.818 1.968
H -2.181 -0.877 -4.479
H -1.971 3.138 0.590
C -0.707 -0.095 3.255
H 1.067 -0.083 4.475
O -0.379 1.102 -0.800
C -1.136 0.632 -1.834
H 2.483 -0.064 0.973
H 2.435 -1.519 3.004
C 1.668 -0.430 -2.946